Enthalpies of isomers, computed (gas phase, 298.15 K, ±0.2 kcal/mol)

C10H10N2O:

isomer	enthalpy above the lowest of these (kcal/mol)
N#CC[C@H]1O[C@@H]1c1ccc(N)cc1	0.0
N#CC[C@H]1O[C@H]1c1ccc(N)cc1	0.1

C9H14O3:

isomer	enthalpy above the lowest of these (kcal/mol)
COC/C=C(\OC(C)=O)C1CC1	0.0
COC/C=C(/OC(C)=O)C1CC1	0.7